Calculated conformers (gas phase, atoms numbered as in the SMILES, hydrogens last, machine-learned potential, ±0.004 eV)

**C[C@H](OCc1nn(C)nc1OCF)[C@@H]1CCNC[C@@H]1O**

| conformer | shape | relative energy (eV) |
| --- | --- | --- |
| 1 | C1-C2-O3-C4 93°; C2-O3-C4-C5 71°; O3-C4-C5-N6 -103°; N9-C10-O11-C12 -15°; C10-O11-C12-F13 -75°; C2 on C14 equatorial; O20 on C19 axial | 0.000 |
| 2 | C1-C2-O3-C4 83°; C2-O3-C4-C5 -173°; O3-C4-C5-N6 -95°; N9-C10-O11-C12 -5°; C10-O11-C12-F13 -77°; C2 on C14 equatorial; O20 on C19 axial; hydrogen bond O20-H···O3 1.89 Å | 0.004 |
| 3 | C1-C2-O3-C4 127°; C2-O3-C4-C5 -65°; O3-C4-C5-N6 -87°; N9-C10-O11-C12 -110°; C10-O11-C12-F13 76°; C2 on C14 equatorial; O20 on C19 axial; hydrogen bond O20-H···N17 2.19 Å | 0.035 |
| 4 | C1-C2-O3-C4 85°; C2-O3-C4-C5 -172°; O3-C4-C5-N6 -93°; N9-C10-O11-C12 1°; C10-O11-C12-F13 -179°; C2 on C14 equatorial; O20 on C19 axial; hydrogen bond O20-H···O3 1.89 Å | 0.082 |
| 5 | C1-C2-O3-C4 77°; C2-O3-C4-C5 169°; O3-C4-C5-N6 -82°; N9-C10-O11-C12 4°; C10-O11-C12-F13 77°; C2 on C14 axial; O20 on C19 equatorial; hydrogen bond O20-H···O3 1.87 Å | 0.173 |

**COC(Cc1ccc(C#N)cc1)(OC)C(=O)O**

| conformer | shape | relative energy (eV) |
| --- | --- | --- |
| 1 | C1-O2-C3-C4 -75°; O2-C3-C4-C5 67°; C3-C4-C5-C6 -112°; O2-C3-O13-C14 64°; O2-C3-C15-O16 179°; hydrogen bond O17-H···O2 1.84 Å | 0.000 |
| 2 | C1-O2-C3-C4 -58°; O2-C3-C4-C5 -164°; C3-C4-C5-C6 106°; O2-C3-O13-C14 54°; O2-C3-C15-O16 -126° | 0.009 |
| 3 | C1-O2-C3-C4 -74°; O2-C3-C4-C5 -51°; C3-C4-C5-C6 94°; O2-C3-O13-C14 -175°; O2-C3-C15-O16 167°; hydrogen bond O17-H···O2 1.89 Å | 0.028 |
| 4 | C1-O2-C3-C4 -174°; O2-C3-C4-C5 172°; C3-C4-C5-C6 -100°; O2-C3-O13-C14 53°; O2-C3-C15-O16 -53° | 0.028 |
| 5 | C1-O2-C3-C4 173°; O2-C3-C4-C5 70°; C3-C4-C5-C6 100°; O2-C3-O13-C14 64°; O2-C3-C15-O16 173° | 0.041 |